## Isomers, computed (isolated molecules, 298.15 K)

### C14H19NO4S (±1.3 kJ/mol)

isomer	relative enthalpy (kJ/mol)
COC(=O)[C@H]1CCC[C@H](S(=O)(=O)Nc2ccccc2)C1	0
COC(=O)[C@H]1CCC[C@@H](S(=O)(=O)Nc2ccccc2)C1	5

### C8H7ClN2O (±2 kJ/mol)

isomer	relative enthalpy (kJ/mol)
ClCc1cc(-c2ccco2)n[nH]1	5
ClCc1cc(-c2ccco2)[nH]n1	0

### C13H16S (±1 kJ/mol)

isomer	relative enthalpy (kJ/mol)
C=C[C@H](S/C=C/CC)c1ccccc1	0
C=C[C@H](S/C=C\CC)c1ccccc1	1

### C13H17N3O (±1.1 kJ/mol)

isomer	relative enthalpy (kJ/mol)
CC(=O)N[C@H]1CNCC[C@@H]1C#Cn1cccc1	0
CC(=O)N[C@H]1CNCC[C@H]1C#Cn1cccc1	5

### C8H13Cl2NO2 (±1 kJ/mol)

isomer	relative enthalpy (kJ/mol)
CNC[C@H]1CO[C@]2(Cl)[C@H]1C[C@]2(O)Cl	0
CNC[C@H]1CO[C@]2(Cl)[C@@H]1C[C@]2(O)Cl	116
CNC[C@H]1CO[C@]2(Cl)[C@@H]1C[C@@]2(O)Cl	121
CNC[C@H]1CO[C@]2(Cl)[C@H]1C[C@@]2(O)Cl	8

### C11H17N3S (±3 kJ/mol)

isomer	relative enthalpy (kJ/mol)
CC(C)(C)NC(=S)Nc1ccc(N)cc1	0
c1cc(CS[C@H]2CC[C@H]3C[C@H]3NC2)[nH]n1	203

### C6H8BrFO2S (±0.9 kJ/mol)

isomer	relative enthalpy (kJ/mol)
O=C(O)[C@H]1CSCC[C@@]1(F)Br	1
O=C(O)[C@H]1CSCC[C@]1(F)Br	0

### C6H9ClN2 (±1.7 kJ/mol)

isomer	relative enthalpy (kJ/mol)
CC(C)c1c[nH]c(Cl)n1	0
N#CN1CCCC[C@H]1Cl	42
CC(C)c1cc(Cl)n[nH]1	48